## Bonds broken and formed, calculated (gas phase, 298.15 K, bond dissociation enthalpies in kJ/mol, ±3 kJ/mol)

CC(C)c1ccc2nc(C(C)(C)C)[nH]c2c1 + OO (hydrogen peroxide) -> CC(C)c1ccc2nc(O)[nH]c2c1 + CC(C)(C)O (tert-butanol)
Broken: C-C in CC(C)c1ccc2nc(C(C)(C)C)[nH]c2c1 444.0, O-O in OO (hydrogen peroxide) 209.5
Formed: C-O in CC(C)c1ccc2nc(O)[nH]c2c1 504.3, C-O in CC(C)(C)O (tert-butanol) 402.1
ΔH = 653.5 - 906.4 = -252.9 kJ/mol